Isomers of C7H11F2NO2, computed (gas phase, 298.15 K, ±0.2 kcal/mol)

| isomer | ΔH relative to the lowest isomer listed (kcal/mol) |
| --- | --- |
| CO/C(CC(C)=O)=N\CC(F)F | 3.1 |
| CO/C(CC(C)=O)=N/CC(F)F | 0.0 |